# Conformers, computed (gas phase, atoms numbered as in the SMILES, hydrogens last, from a machine-learned potential, ±0.1 kcal/mol)

## O[C@@H]1COCN[C@@H]1CCCC[C@@H]1CCCCO1

conformer: shape, relative energy (kcal/mol)
- 1: H18-O1-C2-C3 68°; N6-C7-C8-C9 -177°; C7-C8-C9-C10 -57°; C8-C9-C10-C11 -54°; C9-C10-C11-C12 -57°; O1 on C2 axial; C8 on C7 equatorial; C11 on C12 equatorial, 0.00
- 2: H18-O1-C2-C3 34°; N6-C7-C8-C9 63°; C7-C8-C9-C10 174°; C8-C9-C10-C11 66°; C9-C10-C11-C12 179°; hydrogen bond O1-H···O4 2.29 Å, 3.12
- 3: H18-O1-C2-C3 67°; N6-C7-C8-C9 153°; C7-C8-C9-C10 65°; C8-C9-C10-C11 167°; C9-C10-C11-C12 65°; O1 on C2 axial; C8 on C7 equatorial; C11 on C12 equatorial, 3.65
- 4: H18-O1-C2-C3 70°; N6-C7-C8-C9 87°; C7-C8-C9-C10 -63°; C8-C9-C10-C11 91°; C9-C10-C11-C12 -163°; hydrogen bond N6-H···O17 2.15 Å, 4.38
- 5: H18-O1-C2-C3 95°; N6-C7-C8-C9 174°; C7-C8-C9-C10 -177°; C8-C9-C10-C11 68°; C9-C10-C11-C12 176°; hydrogen bond O1-H···N6 2.21 Å, 5.09

## O[C@@H]1COCN[C@H]1CCCC[C@@H]1CCCCO1

- 1: H18-O1-C2-C3 68°; N6-C7-C8-C9 -173°; C7-C8-C9-C10 173°; C8-C9-C10-C11 176°; C9-C10-C11-C12 -88°; O1 on C2 axial; C8 on C7 axial; C11 on C12 equatorial, 0.00
- 2: H18-O1-C2-C3 68°; N6-C7-C8-C9 180°; C7-C8-C9-C10 55°; C8-C9-C10-C11 173°; C9-C10-C11-C12 -95°; O1 on C2 axial; C8 on C7 axial; C11 on C12 equatorial, 2.08
- 3: H18-O1-C2-C3 -73°; N6-C7-C8-C9 -66°; C7-C8-C9-C10 178°; C8-C9-C10-C11 -174°; C9-C10-C11-C12 -59°, 2.73
- 4: H18-O1-C2-C3 -69°; N6-C7-C8-C9 -178°; C7-C8-C9-C10 172°; C8-C9-C10-C11 65°; C9-C10-C11-C12 176°, 3.31
- 5: H18-O1-C2-C3 62°; N6-C7-C8-C9 72°; C7-C8-C9-C10 -179°; C8-C9-C10-C11 -179°; C9-C10-C11-C12 178°; O1 on C2 axial; C8 on C7 axial; C11 on C12 equatorial, 3.78

## O[C@@H]1COCN[C@H]1CCCC[C@H]1CCCCO1

- 1: H18-O1-C2-C3 -65°; N6-C7-C8-C9 -57°; C7-C8-C9-C10 -55°; C8-C9-C10-C11 -58°; C9-C10-C11-C12 -179°, 0.00
- 2: H18-O1-C2-C3 -66°; N6-C7-C8-C9 -61°; C7-C8-C9-C10 -177°; C8-C9-C10-C11 -175°; C9-C10-C11-C12 88°, 0.41
- 3: H18-O1-C2-C3 -170°; N6-C7-C8-C9 -64°; C7-C8-C9-C10 177°; C8-C9-C10-C11 63°; C9-C10-C11-C12 172°, 0.45
- 4: H18-O1-C2-C3 -66°; N6-C7-C8-C9 -64°; C7-C8-C9-C10 177°; C8-C9-C10-C11 176°; C9-C10-C11-C12 59°, 0.69
- 5: H18-O1-C2-C3 -68°; N6-C7-C8-C9 -178°; C7-C8-C9-C10 59°; C8-C9-C10-C11 59°; C9-C10-C11-C12 177°, 1.12

## O[C@@H]1CS[C@H]1Cl

- 1: H7-O1-C2-C3 -167°, 0.00
- 2: H7-O1-C2-C3 53°, 0.92
- 3: H7-O1-C2-C3 49°, 2.09

11
O[C@@H]1CS[C@H]1Cl conformer 1, 0.00 kcal/mol
O -0.409 -0.677 -1.514
C -0.278 0.150 -0.391
C 1.136 0.691 -0.201
S 0.932 0.609 1.622
C -0.345 -0.525 0.980
Cl -1.922 -0.524 1.777
H -1.343 -0.813 -1.691
H -0.993 0.976 -0.401
H 1.331 1.683 -0.594
H 1.885 -0.019 -0.543
H 0.006 -1.552 0.955

11
O[C@@H]1CS[C@H]1Cl conformer 2, 0.92 kcal/mol
O -1.315 1.138 -0.349
C -0.540 0.131 0.232
C 0.820 0.512 0.836
S 1.483 -1.140 0.402
C 0.023 -0.962 -0.680
Cl -0.983 -2.388 -0.928
H -0.783 1.602 -1.000
H -1.159 -0.342 0.990
H 0.829 0.747 1.895
H 1.321 1.294 0.267
H 0.304 -0.593 -1.665

11
O[C@@H]1CS[C@H]1Cl conformer 3, 2.09 kcal/mol
O 0.445 1.387 -0.979
C 0.456 0.083 -0.459
C -0.907 -0.620 -0.569
S -1.323 -0.114 1.148
C 0.483 0.085 1.083
Cl 1.393 -1.299 1.743
H -0.318 1.844 -0.610
H 1.296 -0.431 -0.919
H -0.834 -1.701 -0.650
H -1.564 -0.217 -1.334
H 0.874 0.983 1.547